**Reaction energies, computed (gas phase, 298.15 K, from a machine-learned potential, ±0.5 kcal/mol)**

| reaction | type | reaction enthalpy (kcal/mol) | Gibbs energy of reaction (kcal/mol) |
| --- | --- | --- | --- |
| N#CCNCCO + C (methane) -> CCNCC#N + CO (methanol) | exchange of groups with methane | 6.6 | 4.3 |
| N#CCNCCc1ccccc1 + ClCl (chlorine) -> N#CCNCCc1cccc(Cl)c1 + Cl (hydrogen chloride) | chlorination of the aromatic ring | -29.4 | -28.7 |
| N#CCNCc1ccccc1 + ClCl (chlorine) -> N#CC(Cl)NCc1ccccc1 + Cl (hydrogen chloride) | chlorination of a saturated carbon | -28.4 | -27.8 |
| NC(=O)CNCC=O + CN (methylamine) -> CN=CCNCC(N)=O + O (water) | imine formation with methylamine | -3.8 | -2.9 |
| NC(=O)CNCCl + O (water) -> N (ammonia) + O=C(O)CNCCl | hydrolysis of the C(=O)-N bond | 1.5 | 1.5 |
| NC(=O)CNCO -> NC(=O)CNC=O + [H][H] (hydrogen) | loss of hydrogen from the alcohol | 1.8 | -6.7 |
| NCCNCBr + N (ammonia) -> NCCNCN + Br (hydrogen bromide) | exchange of bromine for amino | 9.3 | 9.8 |
| NCCNCC(F)(F)F + ClCl (chlorine) -> NCC(Cl)NCC(F)(F)F + Cl (hydrogen chloride) | chlorination of a saturated carbon | -35.1 | -34.6 |
| NCCNCCN + C (methane) -> CCN (ethylamine) + CNCCN | exchange of groups with methane | 5.6 | 3.7 |
| NCCNCCO + C (methane) -> CCNCCN + CO (methanol) | exchange of groups with methane | 7.0 | 4.7 |
| NCCNCCc1ccccc1 + O[N+](=O)[O-] (nitric acid) -> NCCNCCc1ccccc1[N+](=O)[O-] + O (water) | nitration of the aromatic ring with nitric acid | -27.8 | -26.1 |
| NCCNCCl + C (methane) -> CCN (ethylamine) + CNCCl | exchange of groups with methane | 4.5 | 2.2 |